**Calculated bonds broken and formed (isolated molecules, 298.15 K, bond dissociation enthalpies in kJ/mol, ±2 kJ/mol)**

CC(CO)CCC=O + methane (C) -> CCCC(C)CO + formaldehyde (C=O): ΔH 47.9 kJ/mol
  broken: C-C in CC(CO)CCC=O 351.6, C-H in methane (C) 438.0
  formed: C-C in CCCC(C)CO 373.2, C-H in formaldehyde (C=O) 368.5

O=C(O)CNc1cccc(-c2ccccc2)c1 + bromine (BrBr) -> bromobenzene (Brc1ccccc1) + O=C(O)CNc1cccc(Br)c1: ΔH -1.9 kJ/mol
  broken: C-C in O=C(O)CNc1cccc(-c2ccccc2)c1 493.3, Br-Br in bromine (BrBr) 192.5
  formed: C-Br in bromobenzene (Brc1ccccc1) 343.3, C-Br in O=C(O)CNc1cccc(Br)c1 344.4